**Calculated bonds broken and formed (isolated molecules, 298.15 K, bond dissociation enthalpies in kJ/mol, machine-learned potential, ±2 kJ/mol)**

CC#CCN(C)C(=O)CCC(=O)O + C -> CC(=O)O + CC#CCN(C)C(=O)CC
Broken: C-C in CC#CCN(C)C(=O)CCC(=O)O 395.2, C-H in C 438.0
Formed: C-C in CC(=O)O 392.3, C-H in CC#CCN(C)C(=O)CC 425.6
ΔH = 833.2 - 817.9 = 15.3 kJ/mol